Conformers of O=C(/C=C/B(O)O)OCOC(F)(F)F (calculated, isolated molecules, atoms numbered as in the SMILES, hydrogens last, machine-learned potential, ±0.1 kcal/mol)

{"conformer": "1", "shape": "O1-C2-C3-C4 0°; C3-C4-B5-O6 -180°; C4-B5-O6-H17 0°; C4-B5-O7-H18 -180°; O1-C2-O8-C9 -2°", "energy_above_the_lowest_kcal_per_mol": 0.00}
{"conformer": "2", "shape": "O1-C2-C3-C4 -176°; C3-C4-B5-O6 -176°; C4-B5-O6-H17 180°; C4-B5-O7-H18 0°; O1-C2-O8-C9 4°", "energy_above_the_lowest_kcal_per_mol": 1.03}
{"conformer": "3", "shape": "O1-C2-C3-C4 -179°; C3-C4-B5-O6 -2°; C4-B5-O6-H17 180°; C4-B5-O7-H18 180°; O1-C2-O8-C9 3°", "energy_above_the_lowest_kcal_per_mol": 2.66}
{"conformer": "4", "shape": "O1-C2-C3-C4 1°; C3-C4-B5-O6 -180°; C4-B5-O6-H17 -180°; C4-B5-O7-H18 -180°; O1-C2-O8-C9 4°", "energy_above_the_lowest_kcal_per_mol": 3.75}
{"conformer": "5", "shape": "O1-C2-C3-C4 -178°; C3-C4-B5-O6 -179°; C4-B5-O6-H17 180°; C4-B5-O7-H18 180°; O1-C2-O8-C9 2°", "energy_above_the_lowest_kcal_per_mol": 3.99}